Bonds broken and formed, calculated (gas phase, 298.15 K, bond dissociation enthalpies in kJ/mol, machine-learned potential, ±2 kJ/mol):

NCC1C(=O)NC(=O)C1C=O + hydrogen sulfide (S) -> NCC1C(=O)NC(=O)C1S + formaldehyde (C=O)
Broken: C-C in NCC1C(=O)NC(=O)C1C=O 330, S-H in hydrogen sulfide (S) 380
Formed: C-S in NCC1C(=O)NC(=O)C1S 290, C-H in formaldehyde (C=O) 368
ΔH = 710 - 658 = 52 kJ/mol